Enthalpies of isomers, calculated (gas phase, 298.15 K)

C14H19NO (±0.011 eV)

isomer                           relative enthalpy (eV)
C=C[C@@H](CC)OC/C=C\c1ccc(N)cc1  0.069
C=C[C@@H](CC)OC/C=C/c1ccc(N)cc1  0.000

C6H11Cl2NO3S (±0.01 eV)

isomer                                  relative enthalpy (eV)
CO[C@@]1(C)CC(Cl)(Cl)[C@H]1S(N)(=O)=O   0.032
CO[C@@]1(C)CC(Cl)(Cl)[C@@H]1S(N)(=O)=O  0.000

C6H8F2S (±0.008 eV)

isomer            relative enthalpy (eV)
CS/C=C\C=C/C(F)F  0.086
CS/C=C/C=C\C(F)F  0.022
CS/C=C/C=C/C(F)F  0.000
CS/C=C\C=C\C(F)F  0.000

C11H10N2O4 (±0.012 eV)

isomer                                                  relative enthalpy (eV)
O=[N+]([O-])c1ccc(/C=C\[C@@H]2C[C@@H]2[N+](=O)[O-])cc1  0.118
O=[N+]([O-])c1ccc(/C=C\[C@@H]2C[C@H]2[N+](=O)[O-])cc1   0.083
O=[N+]([O-])c1ccc(/C=C/[C@@H]2C[C@@H]2[N+](=O)[O-])cc1  0.040
O=[N+]([O-])c1ccc(/C=C/[C@@H]2C[C@H]2[N+](=O)[O-])cc1   0.000

C7H5F3O2S (±0.02 eV)

isomer                    relative enthalpy (eV)
CC(=O)c1ccc(OC(F)(F)F)s1  0.423
CC(=O)Oc1ccc(C(F)(F)F)s1  0.225
COC(=O)c1cscc1C(F)(F)F    0.040
COC(=O)c1ccc(C(F)(F)F)s1  0.025
COC(=O)c1csc(C(F)(F)F)c1  0.000

C9H6FNO2 (±0.02 eV)

isomer                              relative enthalpy (eV)
O=[N+]([O-])C1=C[C@@H]1c1ccc(F)cc1  1.092
O=[N+]([O-])c1ccc([C@@H]2C=C2F)cc1  1.079
O=[N+]([O-])C#CCc1ccc(F)cc1         0.718
O=[N+]([O-])c1ccc(C#CCF)cc1         0.000

C10H19N (±0.009 eV)

isomer                          relative enthalpy (eV)
C[C@@H]1CCC[C@H]2CNCC[C@H]21    0.134
C[C@@H]1CCC[C@@H]2CNCC[C@@H]21  0.073
C[C@@H]1CCC[C@H]2CNCC[C@@H]21   0.057
C[C@@H]1CCC[C@@H]2CNCC[C@H]21   0.000

C11H14O (±0.01 eV)

isomer                       relative enthalpy (eV)
C#CC[C@@H](/C=C\C(=C)C)OC=C  0.153
C#CC[C@@H](/C=C/C(=C)C)OC=C  0.000